# Computed electron affinities of radicals (isolated molecules, 298.15 K, machine-learned potential, ±0.5 kcal/mol)

radical: anion; electron affinity (kcal/mol)
CSC1CCC([O])CC1: CSC1CCC([O-])CC1; 49.8